# Enthalpies of isomers, computed (gas phase, 298.15 K, machine-learned potential, ±1.6 kJ/mol)

## C15H23ClFNO4S2

{"isomer": "CCO[C@]1(NC(=O)[C@H]2C[C@@H]2OC)C[C@@H]2[C@H](S[C@@H](S)O[C@@H]2Cl)[C@@H](F)C1", "enthalpy_above_the_lowest_of_these_kj_per_mol": 0}
{"isomer": "CCO[C@]1(NC(=O)[C@H]2C[C@H]2OC)C[C@@H]2[C@H](S[C@H](S)O[C@H]2Cl)[C@H](F)C1", "enthalpy_above_the_lowest_of_these_kj_per_mol": 28}
{"isomer": "CCO[C@]1(NC(=O)[C@H]2C[C@H]2OC)C[C@H]2[C@H](S[C@@H](S)O[C@H]2Cl)[C@H](F)C1", "enthalpy_above_the_lowest_of_these_kj_per_mol": 39}
{"isomer": "CCO[C@]1(NC(=O)[C@@H]2C[C@H]2OC)C[C@H]2[C@H](S[C@@H](S)O[C@@H]2Cl)[C@H](F)C1", "enthalpy_above_the_lowest_of_these_kj_per_mol": 52}

## C16H16ClF2N3O2

{"isomer": "C#CC[C@H](C)c1c(Cl)ncc2c(OCC)c([C@@H](O)C(F)F)nnc12", "enthalpy_above_the_lowest_of_these_kj_per_mol": 0}
{"isomer": "C#CC[C@H](C)c1c(Cl)ncc2c(OCC)c([C@H](O)C(F)F)nnc12", "enthalpy_above_the_lowest_of_these_kj_per_mol": 2}

## C6H10O2S

{"isomer": "CS[C@H]1C[C@H](C)C(=O)O1", "enthalpy_above_the_lowest_of_these_kj_per_mol": 0}
{"isomer": "CS[C@H]1COC(=O)[C@@H]1C", "enthalpy_above_the_lowest_of_these_kj_per_mol": 12}
{"isomer": "CS[C@H]1CC[C@H](O)C1=O", "enthalpy_above_the_lowest_of_these_kj_per_mol": 53}
{"isomer": "CC(=O)O[C@H]1CC[C@@H]1S", "enthalpy_above_the_lowest_of_these_kj_per_mol": 68}
{"isomer": "O=C[C@H]1CCC[C@H](S)O1", "enthalpy_above_the_lowest_of_these_kj_per_mol": 85}
{"isomer": "C=C[C@H](O)S/C=C\\CO", "enthalpy_above_the_lowest_of_these_kj_per_mol": 193}
{"isomer": "C[S@](=O)C=C=CCCO", "enthalpy_above_the_lowest_of_these_kj_per_mol": 268}
{"isomer": "C[S@](=O)[C@@H]1[C@H]2[C@H](CO)[C@H]21", "enthalpy_above_the_lowest_of_these_kj_per_mol": 347}

## C5H7F3OS

{"isomer": "FC(F)(F)O[C@H]1CCSC1", "enthalpy_above_the_lowest_of_these_kj_per_mol": 0}
{"isomer": "CC(=O)CSCC(F)(F)F", "enthalpy_above_the_lowest_of_these_kj_per_mol": 8}
{"isomer": "FC(F)(F)[C@H]1CO[C@H](S)C1", "enthalpy_above_the_lowest_of_these_kj_per_mol": 26}
{"isomer": "CS[C@H](C=O)CC(F)(F)F", "enthalpy_above_the_lowest_of_these_kj_per_mol": 27}
{"isomer": "FC(F)(F)[C@H]1CCSCO1", "enthalpy_above_the_lowest_of_these_kj_per_mol": 40}
{"isomer": "FC(F)(F)[C@H]1CCOCS1", "enthalpy_above_the_lowest_of_these_kj_per_mol": 45}
{"isomer": "FC(F)(F)O[C@H]1CC[C@@H]1S", "enthalpy_above_the_lowest_of_these_kj_per_mol": 74}
{"isomer": "CS/C=C\\[C@H](O)C(F)(F)F", "enthalpy_above_the_lowest_of_these_kj_per_mol": 77}
{"isomer": "C=CCSCOC(F)(F)F", "enthalpy_above_the_lowest_of_these_kj_per_mol": 85}
{"isomer": "CS/C=C/OCC(F)(F)F", "enthalpy_above_the_lowest_of_these_kj_per_mol": 116}
{"isomer": "C/C(=C\\[S@](C)=O)C(F)(F)F", "enthalpy_above_the_lowest_of_these_kj_per_mol": 136}
{"isomer": "C=C[C@H]([S@@](C)=O)C(F)(F)F", "enthalpy_above_the_lowest_of_these_kj_per_mol": 143}